Conformers, calculated (gas phase, atoms numbered as in the SMILES, hydrogens last, from a machine-learned potential, ±0.1 kcal/mol)

O=C(c1ccccc1)[C@H]1CCCCCN1:

{"conformer": "1", "shape": "O1-C2-C3-C4 -161°; O1-C2-C9-C10 -115°", "delta_e_kcal_per_mol": 0.00}
{"conformer": "2", "shape": "O1-C2-C3-C4 0°; O1-C2-C9-C10 -25°", "delta_e_kcal_per_mol": 0.56}
{"conformer": "3", "shape": "O1-C2-C3-C4 16°; O1-C2-C9-C10 -120°", "delta_e_kcal_per_mol": 0.86}
{"conformer": "4", "shape": "O1-C2-C3-C4 -165°; O1-C2-C9-C10 -30°", "delta_e_kcal_per_mol": 1.72}

NC[C@]1(Cl)C[C@H](C(N)=O)[C@H](C(F)F)N1:

{"conformer": "1", "shape": "H15-N1-C2-C3 171°; N1-C2-C3-Cl4 62°; C5-C6-C7-N8 128°; C6-C7-N8-H22 172°; C6-C10-C11-F12 -179°", "delta_e_kcal_per_mol": 0.00}
{"conformer": "2", "shape": "H15-N1-C2-C3 62°; N1-C2-C3-Cl4 59°; C5-C6-C7-N8 130°; C6-C7-N8-H22 172°; C6-C10-C11-F12 -178°", "delta_e_kcal_per_mol": 0.08}
{"conformer": "3", "shape": "H15-N1-C2-C3 -71°; N1-C2-C3-Cl4 63°; C5-C6-C7-N8 -62°; C6-C7-N8-H22 -10°; C6-C10-C11-F12 68°; hydrogen bond N8-H···N14 2.24 Å", "delta_e_kcal_per_mol": 2.36}
{"conformer": "4", "shape": "H15-N1-C2-C3 61°; N1-C2-C3-Cl4 59°; C5-C6-C7-N8 -62°; C6-C7-N8-H22 -10°; C6-C10-C11-F12 68°; hydrogen bond N8-H···N14 2.23 Å", "delta_e_kcal_per_mol": 2.58}

NC[C@]1(Cl)C[C@H](C(N)=O)[C@@H](C(F)F)N1:

{"conformer": "1", "shape": "H15-N1-C2-C3 47°; N1-C2-C3-Cl4 178°; C5-C6-C7-N8 169°; C6-C7-N8-H22 9°; C6-C10-C11-F12 178°", "delta_e_kcal_per_mol": 0.00}
{"conformer": "2", "shape": "H15-N1-C2-C3 56°; N1-C2-C3-Cl4 -66°; C5-C6-C7-N8 170°; C6-C7-N8-H22 9°; C6-C10-C11-F12 178°", "delta_e_kcal_per_mol": 0.01}
{"conformer": "3", "shape": "H15-N1-C2-C3 -72°; N1-C2-C3-Cl4 62°; C5-C6-C7-N8 167°; C6-C7-N8-H22 172°; C6-C10-C11-F12 178°", "delta_e_kcal_per_mol": 0.31}
{"conformer": "4", "shape": "H15-N1-C2-C3 87°; N1-C2-C3-Cl4 65°; C5-C6-C7-N8 169°; C6-C7-N8-H22 11°; C6-C10-C11-F12 -66°", "delta_e_kcal_per_mol": 2.71}